## Computed isomers of C12H23N3OS (isolated molecules, 298.15 K, ±0.3 kcal/mol)

isomer: ΔH relative to the lowest isomer listed (kcal/mol)
- C1CNCS[C@H](CO[C@H]2C[C@@H]3CN[C@@H]3CN2)C1: 0.0
- C1CNCS[C@H](CO[C@@H]2C[C@H]3CN[C@H]3CN2)C1: 0.3
- C1CNCS[C@H](CO[C@H]2C[C@H]3CN[C@@H]3CN2)C1: 8.7
- C1CNCS[C@H](CO[C@H]2C[C@@H]3CN[C@H]3CN2)C1: 14.7